Conformers of O=[N+]([O-])[C@H]1CCC[C@@H]2NCCCC[C@@H]2CC1, calculated (isolated molecules, atoms numbered as in the SMILES, hydrogens last, machine-learned potential, ±0.4 kJ/mol):

| conformer | shape | relative energy (kJ/mol) |
| --- | --- | --- |
| 1 | O1-N2-C4-C5 109° | 0.0 |
| 2 | O1-N2-C4-C5 108° | 6.1 |
| 3 | O1-N2-C4-C5 -5° | 6.6 |
| 4 | O1-N2-C4-C5 146° | 10.0 |
| 5 | O1-N2-C4-C5 -59° | 10.2 |